Reaction thermochemistry (computed, gas phase, 298.15 K, machine-learned potential, ±4 kJ/mol)

| reaction | ΔH (kJ/mol) | ΔG (kJ/mol) |
| --- | --- | --- |
| O=C(O)CCCc1ccc([N+](=O)[O-])cc1 + ClCl (chlorine) = O=C(O)CC(Cl)Cc1ccc([N+](=O)[O-])cc1 + Cl (hydrogen chloride) | -125.5 | -122.8 |
| O=C(O)CCCc1ccc([N+](=O)[O-])cc1 + O[N+](=O)[O-] (nitric acid) = O=C(O)CCCc1ccc([N+](=O)[O-])c([N+](=O)[O-])c1 + O (water) | -80.5 | -73.2 |